**Computed reaction energies (gas phase, 298.15 K, ±4 kJ/mol)**

reaction	type	reaction enthalpy (kJ/mol)	Gibbs energy of reaction (kJ/mol)	log10 K
CC(=O)Oc1ccc(C(N)=O)cc1CO + ClCl = CC(=O)Oc1cc(Cl)c(C(N)=O)cc1CO + Cl	chlorination of the aromatic ring	-107	-105	18.5
CC(=O)Oc1ccc(C(N)=O)cc1CO + O = CC(=O)O + NC(=O)c1ccc(O)c(CO)c1	hydrolysis of the C(=O)-O bond	-16	-22	3.8
CC(=O)Oc1ccc(C(N)=O)cc1CO + O = CC(=O)Oc1ccc(C(=O)O)cc1CO + N	hydrolysis of the C(=O)-N bond	1	2	-0.3
CC(=O)Oc1ccc(C(N)=O)cc1CO = CC(=O)Oc1ccc(C(N)=O)cc1C=O + [H][H]	loss of hydrogen from the alcohol	75	38	-6.7
CC(=O)Oc1ccc(C(N)=O)cc1CO + O[N+](=O)[O-] = CC(=O)Oc1c(CO)cc(C(N)=O)cc1[N+](=O)[O-] + O	nitration of the aromatic ring with nitric acid	-98	-94	16.4
CC(=O)Oc1ccc(C(N)=O)cc1CO + O[N+](=O)[O-] = CC(=O)Oc1cc([N+](=O)[O-])c(C(N)=O)cc1CO + O	nitration of the aromatic ring with nitric acid	-98	-92	16.1
CC(=O)Oc1ccc(C(N)=O)cc1CO + ClCl = CC(=O)Oc1ccc(C(N)=O)c(Cl)c1CO + Cl	chlorination of the aromatic ring	-105	-101	17.8
CC(=O)Oc1ccc(C(N)=O)cc1CO + C = CC + NC(=O)c1ccc(OC=O)c(CO)c1	exchange of groups with methane	45	44	-7.8
FC(F)C1CCC(Cc2ccccc2)C1 + ClCl = FC(F)C1CCC(C(Cl)c2ccccc2)C1 + Cl	chlorination of a saturated carbon	-126	-122	21.4
FC(F)C1CCC(Cc2ccccc2)C1 + ClCl = FC(F)C1CC(Cc2ccccc2)CC1Cl + Cl	chlorination of a saturated carbon	-128	-123	21.6
FC(F)C1CCC(Cc2ccccc2)C1 + ClCl = FC(F)C1CCC(Cc2ccc(Cl)cc2)C1 + Cl	chlorination of the aromatic ring	-123	-120	20.9
FC(F)C1CCC(Cc2ccccc2)C1 + C = CC1CCC(Cc2ccccc2)C1 + FCF	exchange of groups with methane	42	32	-5.7
FC(F)C1CCC(Cc2ccccc2)C1 + ClCl = FC(F)C1CCC(Cc2cccc(Cl)c2)C1 + Cl	chlorination of the aromatic ring	-123	-121	21.2
FC(F)C1CCC(Cc2ccccc2)C1 + C = CC1CCC(C(F)F)C1 + Cc1ccccc1	exchange of groups with methane	14	0	0.1
FC(F)C1CCC(Cc2ccccc2)C1 + O[N+](=O)[O-] = O=[N+]([O-])c1ccc(CC2CCC(C(F)F)C2)cc1 + O	nitration of the aromatic ring with nitric acid	-130	-122	21.4
FC(F)C1CCC(Cc2ccccc2)C1 + O[N+](=O)[O-] = O=[N+]([O-])c1cccc(CC2CCC(C(F)F)C2)c1 + O	nitration of the aromatic ring with nitric acid	-130	-121	21.3
NCCNC(=O)c1cccc([N+](=O)[O-])c1 + ClCl = NC(Cl)CNC(=O)c1cccc([N+](=O)[O-])c1 + Cl	chlorination of a saturated carbon	-144	-140	24.5
NCCNC(=O)c1cccc([N+](=O)[O-])c1 + ClCl = NCCNC(=O)c1ccc(Cl)c([N+](=O)[O-])c1 + Cl	chlorination of the aromatic ring	-89	-88	15.4
NCCNC(=O)c1cccc([N+](=O)[O-])c1 + O[N+](=O)[O-] = NCCNC(=O)c1cc([N+](=O)[O-])cc([N+](=O)[O-])c1 + O	nitration of the aromatic ring with nitric acid	-111	-104	18.2
NCCNC(=O)c1cccc([N+](=O)[O-])c1 + O = NCCN + O=C(O)c1cccc([N+](=O)[O-])c1	hydrolysis of the C(=O)-N bond	34	28	-4.8
NCCNC(=O)c1cccc([N+](=O)[O-])c1 + ClCl = NCC(Cl)NC(=O)c1cccc([N+](=O)[O-])c1 + Cl	chlorination of a saturated carbon	-119	-114	19.9
NCCNC(=O)c1cccc([N+](=O)[O-])c1 + 3 [H][H] = NCCNC(=O)c1cccc(N)c1 + 2 O	reduction of the nitro group with hydrogen	-459	-446	78.2
NCCNC(=O)c1cccc([N+](=O)[O-])c1 + ClCl = NCCNC(=O)c1cccc([N+](=O)[O-])c1Cl + Cl	chlorination of the aromatic ring	-79	-76	13.4
NCCNC(=O)c1cccc([N+](=O)[O-])c1 + C = CCNC(=O)c1cccc([N+](=O)[O-])c1 + CN	exchange of groups with methane	28	19	-3.3